## Computed conformers (gas phase, atoms numbered as in the SMILES, hydrogens last, ±0.004 eV)

### C#CCCC(OC)(OC)OC(C)=O

conformer: shape | energy above the lowest (eV)
1: C2-C3-C4-C5 173°; C3-C4-C5-O6 -70°; C4-C5-O6-C7 180°; C4-C5-O8-C9 53°; C4-C5-O10-C11 61° | 0.000
2: C2-C3-C4-C5 79°; C3-C4-C5-O6 -174°; C4-C5-O6-C7 -54°; C4-C5-O8-C9 -179°; C4-C5-O10-C11 -63° | 0.020
3: C2-C3-C4-C5 -174°; C3-C4-C5-O6 -178°; C4-C5-O6-C7 176°; C4-C5-O8-C9 61°; C4-C5-O10-C11 -62° | 0.028
4: C2-C3-C4-C5 -178°; C3-C4-C5-O6 59°; C4-C5-O6-C7 62°; C4-C5-O8-C9 176°; C4-C5-O10-C11 -41° | 0.094
5: C2-C3-C4-C5 -179°; C3-C4-C5-O6 56°; C4-C5-O6-C7 59°; C4-C5-O8-C9 137°; C4-C5-O10-C11 175° | 0.099

### C#CCCC(OC)(OC)c1ccc(Cl)cc1

1: C2-C3-C4-C5 176°; C3-C4-C5-O6 -177°; C4-C5-O6-C7 180°; C4-C5-O8-C9 -57°; C4-C5-C10-C11 67° | 0.000
2: C2-C3-C4-C5 -81°; C3-C4-C5-O6 -176°; C4-C5-O6-C7 179°; C4-C5-O8-C9 -58°; C4-C5-C10-C11 68° | 0.048
3: C2-C3-C4-C5 -176°; C3-C4-C5-O6 62°; C4-C5-O6-C7 172°; C4-C5-O8-C9 -56°; C4-C5-C10-C11 88° | 0.058

### C#CCCC(OC)(OC)c1ccc(F)cc1

1: C2-C3-C4-C5 -176°; C3-C4-C5-O6 57°; C4-C5-O6-C7 57°; C4-C5-O8-C9 -179°; C4-C5-C10-C11 -67° | 0.000
2: C2-C3-C4-C5 81°; C3-C4-C5-O6 56°; C4-C5-O6-C7 57°; C4-C5-O8-C9 -179°; C4-C5-C10-C11 110° | 0.053
3: C2-C3-C4-C5 -177°; C3-C4-C5-O6 63°; C4-C5-O6-C7 172°; C4-C5-O8-C9 -56°; C4-C5-C10-C11 -89° | 0.059